Calculated effects of one substituent (gas phase, 298.15 K, ±2 kJ/mol)

**Bond dissociation enthalpy**

| substituent | molecule | product | bond dissociation enthalpy (kJ/mol) |
| --- | --- | --- | --- |
| cyclopropyl | O=C(CC1CC1)Nc1cccc(C2CC2)c1 | [NH]C(=O)CC1CC1 + [c]1cccc(C2CC2)c1 | 461 |
| isopropyl | CC(C)c1cccc(NC(=O)CC2CC2)c1 | CC(C)c1c[c]ccc1 + [NH]C(=O)CC1CC1 | 464 |
| carboxy | O=C(CC1CC1)Nc1cccc(C(=O)O)c1 | [NH]C(=O)CC1CC1 + O=C(O)c1c[c]ccc1 | 464 |
| H | O=C(CC1CC1)Nc1ccccc1 | [NH]C(=O)CC1CC1 + [c]1ccccc1 | 464 |
| methyl | Cc1cccc(NC(=O)CC2CC2)c1 | Cc1c[c]ccc1 + [NH]C(=O)CC1CC1 | 464 |
| aminomethyl | NCc1cccc(NC(=O)CC2CC2)c1 | NCc1c[c]ccc1 + [NH]C(=O)CC1CC1 | 465 |
| ethyl | CCc1cccc(NC(=O)CC2CC2)c1 | CCc1c[c]ccc1 + [NH]C(=O)CC1CC1 | 465 |
| chloro | O=C(CC1CC1)Nc1cccc(Cl)c1 | [NH]C(=O)CC1CC1 + Clc1c[c]ccc1 | 465 |
| bromo | O=C(CC1CC1)Nc1cccc(Br)c1 | [NH]C(=O)CC1CC1 + Brc1c[c]ccc1 | 465 |
| tert-butyl | CC(C)(C)c1cccc(NC(=O)CC2CC2)c1 | CC(C)(C)c1c[c]ccc1 + [NH]C(=O)CC1CC1 | 465 |
| hydroxymethyl | O=C(CC1CC1)Nc1cccc(CO)c1 | [NH]C(=O)CC1CC1 + OCc1c[c]ccc1 | 465 |
| ethynyl | C#Cc1cccc(NC(=O)CC2CC2)c1 | C#Cc1c[c]ccc1 + [NH]C(=O)CC1CC1 | 465 |
| vinyl | C=Cc1cccc(NC(=O)CC2CC2)c1 | C=Cc1c[c]ccc1 + [NH]C(=O)CC1CC1 | 466 |
| fluoro | O=C(CC1CC1)Nc1cccc(F)c1 | [NH]C(=O)CC1CC1 + Fc1c[c]ccc1 | 466 |
| acetoxy | CC(=O)Oc1cccc(NC(=O)CC2CC2)c1 | CC(=O)Oc1c[c]ccc1 + [NH]C(=O)CC1CC1 | 466 |
| mercapto | O=C(CC1CC1)Nc1cccc(S)c1 | [NH]C(=O)CC1CC1 + Sc1c[c]ccc1 | 466 |
| amino | Nc1cccc(NC(=O)CC2CC2)c1 | Nc1c[c]ccc1 + [NH]C(=O)CC1CC1 | 466 |
| dimethylamino | CN(C)c1cccc(NC(=O)CC2CC2)c1 | CN(C)c1c[c]ccc1 + [NH]C(=O)CC1CC1 | 467 |
| methoxy | COc1cccc(NC(=O)CC2CC2)c1 | COc1c[c]ccc1 + [NH]C(=O)CC1CC1 | 467 |
| methylthio | CSc1cccc(NC(=O)CC2CC2)c1 | CSc1c[c]ccc1 + [NH]C(=O)CC1CC1 | 467 |
| trifluoromethyl | O=C(CC1CC1)Nc1cccc(C(F)(F)F)c1 | [NH]C(=O)CC1CC1 + FC(F)(F)c1c[c]ccc1 | 468 |
| methoxycarbonyl | COC(=O)c1cccc(NC(=O)CC2CC2)c1 | COC(=O)c1c[c]ccc1 + [NH]C(=O)CC1CC1 | 468 |
| acetyl | CC(=O)c1cccc(NC(=O)CC2CC2)c1 | CC(=O)c1c[c]ccc1 + [NH]C(=O)CC1CC1 | 468 |
| cyano | N#Cc1cccc(NC(=O)CC2CC2)c1 | N#Cc1c[c]ccc1 + [NH]C(=O)CC1CC1 | 468 |
| formyl | O=Cc1cccc(NC(=O)CC2CC2)c1 | O=Cc1c[c]ccc1 + [NH]C(=O)CC1CC1 | 468 |
| hydroxy | O=C(CC1CC1)Nc1cccc(O)c1 | [NH]C(=O)CC1CC1 + Oc1c[c]ccc1 | 468 |
| methylsulfonyl | CS(=O)(=O)c1cccc(NC(=O)CC2CC2)c1 | CS(=O)(=O)c1c[c]ccc1 + [NH]C(=O)CC1CC1 | 469 |
| acetamido | CC(=O)Nc1cccc(NC(=O)CC2CC2)c1 | CC(=O)Nc1c[c]ccc1 + [NH]C(=O)CC1CC1 | 469 |
| nitro | O=C(CC1CC1)Nc1cccc([N+](=O)[O-])c1 | [NH]C(=O)CC1CC1 + O=[N+]([O-])c1c[c]ccc1 | 469 |
| carbamoyl | NC(=O)c1cccc(NC(=O)CC2CC2)c1 | NC(=O)c1c[c]ccc1 + [NH]C(=O)CC1CC1 | 469 |

**Proton affinity**

| substituent | molecule | product | proton affinity (kJ/mol) |
| --- | --- | --- | --- |
| cyano | CC(N)(O)C#N | CC([NH3+])(O)C#N | 837 |
| trifluoromethyl | CC(N)(O)C(F)(F)F | CC([NH3+])(O)C(F)(F)F | 856 |
| chloro | CC(N)(O)Cl | CC([NH3+])(O)Cl | 861 |
| trifluoromethoxy | CC(N)(O)OC(F)(F)F | CC([NH3+])(O)OC(F)(F)F | 861 |
| fluoro | CC(N)(O)F | CC([NH3+])(O)F | 862 |
| methylsulfonyl | CC(N)(O)S(C)(=O)=O | CC([NH3+])(O)S(C)(=O)=O | 873 |
| difluoromethyl | CC(N)(O)C(F)F | CC([NH3+])(O)C(F)F | 878 |
| 4-nitrophenyl | CC(N)(O)c1ccc([N+](=O)[O-])cc1 | CC([NH3+])(O)c1ccc([N+](=O)[O-])cc1 | 882 |
| 4-cyanophenyl | CC(N)(O)c1ccc(C#N)cc1 | CC([NH3+])(O)c1ccc(C#N)cc1 | 884 |
| fluoromethyl | CC(N)(O)CF | CC([NH3+])(O)CF | 892 |
| 4-pyridyl | CC(N)(O)c1ccncc1 | CC([NH3+])(O)c1ccncc1 | 892 |
| hydroxy | CC(N)(O)O | CC([NH3+])(O)O | 893 |
| H | CC(N)O | CC([NH3+])O | 895 |
| ethynyl | C#CC(C)(N)O | C#CC(C)([NH3+])O | 897 |
| silyl | CC(N)(O)[SiH3] | CC([NH3+])(O)[SiH3] | 901 |
| methylthio | CSC(C)(N)O | CSC(C)([NH3+])O | 901 |
| carbamoyl | CC(N)(O)C(N)=O | CC([NH3+])(O)C(N)=O | 901 |
| methoxy | COC(C)(N)O | COC(C)([NH3+])O | 904 |
| methoxycarbonyl | COC(=O)C(C)(N)O | COC(=O)C(C)([NH3+])O | 904 |
| 4-fluorophenyl | CC(N)(O)c1ccc(F)cc1 | CC([NH3+])(O)c1ccc(F)cc1 | 906 |
| vinyl | C=CC(C)(N)O | C=CC(C)([NH3+])O | 910 |
| amino | CC(N)(N)O | CC(N)([NH3+])O | 911 |
| propargyl | C#CCC(C)(N)O | C#CCC(C)([NH3+])O | 912 |
| 2-thienyl | CC(N)(O)c1cccs1 | CC([NH3+])(O)c1cccs1 | 912 |
| phenoxy | CC(N)(O)Oc1ccccc1 | CC([NH3+])(O)Oc1ccccc1 | 912 |
| dimethylphosphino | CP(C)C(C)(N)O | CP(C)C(C)([NH3+])O | 913 |
| isopropenyl | C=C(C)C(C)(N)O | C=C(C)C(C)([NH3+])O | 914 |
| ethyl | CCC(C)(N)O | CCC(C)([NH3+])O | 915 |
| phenyl | CC(N)(O)c1ccccc1 | CC([NH3+])(O)c1ccccc1 | 918 |
| acetamido | CC(=O)NC(C)(N)O | CC(=O)NC(C)([NH3+])O | 918 |
| carboxymethyl | CC(N)(O)CC(=O)O | CC([NH3+])(O)CC(=O)O | 921 |
| isopropyl | CC(C)C(C)(N)O | CC(C)C(C)([NH3+])O | 922 |
| cyclobutyl | CC(N)(O)C1CCC1 | CC([NH3+])(O)C1CCC1 | 923 |
| tert-butyl | CC(C)(C)C(C)(N)O | CC(C)(C)C(C)([NH3+])O | 927 |
| trimethylsilyl | CC(N)(O)[Si](C)(C)C | CC([NH3+])(O)[Si](C)(C)C | 929 |
| methoxymethyl | COCC(C)(N)O | COCC(C)([NH3+])O | 929 |
| 4-methoxyphenyl | COc1ccc(C(C)(N)O)cc1 | COc1ccc(C(C)([NH3+])O)cc1 | 930 |
| benzyl | CC(N)(O)Cc1ccccc1 | CC([NH3+])(O)Cc1ccccc1 | 933 |
| aminomethyl | CC(N)(O)CN | CC([NH3+])(O)CN | 938 |
| 2-hydroxyethyl | CC(N)(O)CCO | CC([NH3+])(O)CCO | 948 |

| substituent | molecule | product | proton affinity (kJ/mol) |
| --- | --- | --- | --- |
| trifluoromethyl | O=C(Cc1ccccc1)C(=O)C(F)(F)F | O=C(Cc1ccccc1)C(=[OH+])C(F)(F)F | 737 |
| trifluoromethoxy | O=C(Cc1ccccc1)C(=O)OC(F)(F)F | O=C(Cc1ccccc1)C(=[OH+])OC(F)(F)F | 767 |
| H | O=CC(=O)Cc1ccccc1 | O=C(C=[OH+])Cc1ccccc1 | 779 |
| methyl | CC(=O)C(=O)Cc1ccccc1 | CC(=[OH+])C(=O)Cc1ccccc1 | 814 |
| isopropyl | CC(C)C(=O)C(=O)Cc1ccccc1 | CC(C)C(=[OH+])C(=O)Cc1ccccc1 | 826 |
| methylthio | CSC(=O)C(=O)Cc1ccccc1 | CSC(=[OH+])C(=O)Cc1ccccc1 | 841 |
| dimethylamino | CN(C)C(=O)C(=O)Cc1ccccc1 | CN(C)C(=[OH+])C(=O)Cc1ccccc1 | 901 |